Conformers, computed (isolated molecules, atoms numbered as in the SMILES, hydrogens last, machine-learned potential, ±0.1 kcal/mol)

FC(F)[C@H]1C[N@@]1C(F)(F)F:

conformer: shape | relative energy (kcal/mol)
1: F1-C2-C4-C5 96°; C5-N6-C7-F8 152° | 0.00
2: F1-C2-C4-C5 102°; C5-N6-C7-F8 126° | 2.01
3: F1-C2-C4-C5 -126°; C5-N6-C7-F8 34° | 3.21

FC(F)[C@H]1CN1c1cccs1:

1: F1-C2-C4-C5 87°; C5-N6-C7-C8 147° | 0.00
2: F1-C2-C4-C5 -13°; C5-N6-C7-C8 -37° | 0.87
3: F1-C2-C4-C5 -11°; C5-N6-C7-C8 147° | 1.15
4: F1-C2-C4-C5 -29°; C5-N6-C7-C8 -37° | 2.50

FC(F)[C@H]1CN1c1ccncc1:

1: F1-C2-C4-C5 -155°; C5-N6-C7-C8 -131° | 0.00
2: F1-C2-C4-C5 -159°; C5-N6-C7-C8 -44° | 2.32
3: F1-C2-C4-C5 -32°; C5-N6-C7-C8 141° | 3.90
4: F1-C2-C4-C5 -155°; C5-N6-C7-C8 -39° | 4.04